Tautomers, computed (gas phase, 298.15 K, ±1.9 kJ/mol)

| tautomer A | tautomer B | ΔH (A to B) (kJ/mol) | ΔG (A to B) (kJ/mol) |
| --- | --- | --- | --- |
| N=C(O)C=CCOO | NC(=O)C=CCOO | -48.6 | -50.0 |
| N=C1C=CC(=CCCOO)C=C1 | Nc1ccc(C=CCOO)cc1 | -75.2 | -77.9 |